Conformers, computed (isolated molecules, atoms numbered as in the SMILES, hydrogens last, machine-learned potential, ±0.4 kJ/mol):

**CC[C@H]1C=CCC[C@@H]1OC(F)(F)F**

conformer: shape, ΔE (kJ/mol)
- 1: C1-C2-C3-C4 -60°; C7-C8-O9-C10 102°; C8-O9-C10-F11 -57°, 0.00
- 2: C1-C2-C3-C4 70°; C7-C8-O9-C10 102°; C8-O9-C10-F11 64°, 0.49
- 3: C1-C2-C3-C4 168°; C7-C8-O9-C10 103°; C8-O9-C10-F11 62°, 5.12
- 4: C1-C2-C3-C4 169°; C7-C8-O9-C10 94°; C8-O9-C10-F11 -61°, 6.77

**CC[C@H]1C=CCC[C@H]1S(C)(=O)=O**

- 1: C1-C2-C3-C4 58°; C7-C8-S9-C10 -75°, 0.00
- 2: C1-C2-C3-C4 59°; C7-C8-S9-C10 175°, 2.44
- 3: C1-C2-C3-C4 -63°; C7-C8-S9-C10 -179°, 5.62
- 4: C1-C2-C3-C4 138°; C7-C8-S9-C10 -68°, 7.68
- 5: C1-C2-C3-C4 -59°; C7-C8-S9-C10 51°, 8.55

**CC[C@H]1C=CCC[C@@H]1S(C)(=O)=O**

- 1: C1-C2-C3-C4 -68°; C7-C8-S9-C10 -73°, 0.00
- 2: C1-C2-C3-C4 -68°; C7-C8-S9-C10 52°, 0.01
- 3: C1-C2-C3-C4 70°; C7-C8-S9-C10 61°, 2.07
- 4: C1-C2-C3-C4 56°; C7-C8-S9-C10 161°, 3.13
- 5: C1-C2-C3-C4 -68°; C7-C8-S9-C10 -80°, 3.56

**CC[C@H]1C=CCC[C@H]1c1ccc(Cl)cc1**

- 1: C1-C2-C3-C4 59°; C7-C8-C9-C10 -158°, 0.00
- 2: C1-C2-C3-C4 176°; C7-C8-C9-C10 -94°, 0.17
- 3: C1-C2-C3-C4 70°; C7-C8-C9-C10 -96°, 3.60
- 4: C1-C2-C3-C4 145°; C7-C8-C9-C10 27°, 3.88
- 5: C1-C2-C3-C4 -54°; C7-C8-C9-C10 70°, 14.02

**CC[C@H]1C=CCC[C@@H]1c1ccc(Cl)cc1**

- 1: C1-C2-C3-C4 -64°; C7-C8-C9-C10 119°, 0.00
- 2: C1-C2-C3-C4 163°; C7-C8-C9-C10 -94°, 4.86
- 3: C1-C2-C3-C4 57°; C7-C8-C9-C10 82°, 5.21

**CC[C@H]1C=CCC[C@H]1c1ccc(F)cc1**

- 1: C1-C2-C3-C4 59°; C7-C8-C9-C10 -158°, 0.00
- 2: C1-C2-C3-C4 176°; C7-C8-C9-C10 -94°, 0.20
- 3: C1-C2-C3-C4 70°; C7-C8-C9-C10 -96°, 3.63
- 4: C1-C2-C3-C4 145°; C7-C8-C9-C10 -154°, 3.82
- 5: C1-C2-C3-C4 -63°; C7-C8-C9-C10 22°, 5.22